Conformers (computed, isolated molecules, atoms numbered as in the SMILES, hydrogens last, machine-learned potential, ±0.4 kJ/mol)

**COC(=O)c1nnc2cnnc(P(C)C)c2c1OC**

conformer	shape	ΔE (kJ/mol)
1	C1-O2-C3-O4 4°; O2-C3-C5-N6 47°; N11-C12-P13-C14 7°; C16-C17-O18-C19 -147°	0.0
2	C1-O2-C3-O4 2°; O2-C3-C5-N6 52°; N11-C12-P13-C14 -8°; C16-C17-O18-C19 93°	1.9
3	C1-O2-C3-O4 0°; O2-C3-C5-N6 -7°; N11-C12-P13-C14 -108°; C16-C17-O18-C19 110°	6.7
4	C1-O2-C3-O4 0°; O2-C3-C5-N6 -123°; N11-C12-P13-C14 5°; C16-C17-O18-C19 -114°	8.4

**CSCCCCCCN**

conformer	shape	ΔE (kJ/mol)
1	C1-S2-C3-C4 -177°; S2-C3-C4-C5 -54°; C3-C4-C5-C6 -56°; C4-C5-C6-C7 -180°; C5-C6-C7-C8 -60°	0.0
2	C1-S2-C3-C4 -71°; S2-C3-C4-C5 -178°; C3-C4-C5-C6 179°; C4-C5-C6-C7 -179°; C5-C6-C7-C8 178°	2.2
3	C1-S2-C3-C4 -176°; S2-C3-C4-C5 -58°; C3-C4-C5-C6 -57°; C4-C5-C6-C7 -176°; C5-C6-C7-C8 -179°	2.3
4	C1-S2-C3-C4 63°; S2-C3-C4-C5 55°; C3-C4-C5-C6 59°; C4-C5-C6-C7 175°; C5-C6-C7-C8 179°	2.5
5	C1-S2-C3-C4 -180°; S2-C3-C4-C5 -179°; C3-C4-C5-C6 -179°; C4-C5-C6-C7 -174°; C5-C6-C7-C8 -60°	3.1

**NN/C(=N/c1nnc[nH]1)[C@@H]1SCc2ccccc2[C@@H]1C(F)(F)F**

conformer	shape	ΔE (kJ/mol)
1	H24-N1-N2-C3 58°; N1-N2-C3-N4 -5°; C3-N4-C5-N6 -19°; N2-C3-C10-S11 32°; C18-C19-C20-F21 45°	0.0
2	H24-N1-N2-C3 30°; N1-N2-C3-N4 10°; C3-N4-C5-N6 41°; N2-C3-C10-S11 54°; C18-C19-C20-F21 58°	10.7